# Computed isomers (gas phase, 298.15 K, ±0.6 kcal/mol)

## C9H6N6O2

| isomer | ΔH relative to the lowest isomer listed (kcal/mol) |
| --- | --- |
| O=C(Nc1cc2cnoc2cn1)c1cnn[nH]1 | 0.0 |
| O=C(Nc1cnc2cnoc2c1)n1ccnn1 | 2.6 |
| O=Cc1nnncc1C(=O)Nc1ccncn1 | 4.3 |

## C9H11NO2

| isomer | ΔH relative to the lowest isomer listed (kcal/mol) |
| --- | --- |
| CC(=O)[C@H]1C[C@H](C#N)CCC1=O | 0.0 |
| C#C[C@H]1CCC(=O)[C@H](C(N)=O)C1 | 19.7 |